## Bonds broken and formed, computed (gas phase, 298.15 K, bond dissociation enthalpies in kcal/mol, machine-learned potential, ±0.6 kcal/mol)

C=CC=CC=Cc1ccc(C)cc1 + ammonia, N → Cc1ccc(C=CN)cc1 + 1,3-butadiene, C=CC=C
Broken: C-C in C=CC=CC=Cc1ccc(C)cc1 119.1, N-H in ammonia, N 107.2
Formed: C-N in Cc1ccc(C=CN)cc1 102.3, C-H in 1,3-butadiene, C=CC=C 111.8
ΔH = 226.3 - 214.1 = 12.2 kcal/mol

C#Cc1ccc(C=C)cc1CC + hydrogen chloride, Cl → C=Cc1ccc(Cl)c(CC)c1 + acetylene, C#C
Broken: C-C in C#Cc1ccc(C=C)cc1CC 140.9, Cl-H in hydrogen chloride, Cl 103.0
Formed: C-Cl in C=Cc1ccc(Cl)c(CC)c1 97.7, C-H in acetylene, C#C 133.2
ΔH = 243.9 - 230.9 = 13.0 kcal/mol